Geometry, computed (isolated molecules, Å, at the energy minimum)

22
C6H11NO3S
N -1.21 0.48 1.46
H 2.04 0.65 2.53
O 2.95 -1.34 0.81
C -0.94 -0.98 -2.04
H -0.05 1.02 -1.92
C -1.00 0.51 -2.03
C -0.81 -0.24 0.47
H 3.02 1.47 1.28
H 0.36 -2.04 0.24
O -2.31 1.27 1.11
H 0.04 -1.42 -1.96
C 0.36 -1.11 0.80
H -2.52 1.71 1.94
C -1.50 -0.27 -0.84
H 1.24 1.68 1.31
H -1.74 1.01 -2.63
H -2.58 -0.27 -0.73
S 1.95 -0.38 0.42
H -1.65 -1.53 -2.65
O 1.92 0.11 -0.93
C 2.06 1.00 1.51
H 0.38 -1.33 1.87
SMILES: CS(=O)(=O)C/C(=N/O)C1CC1

22
C6H11NO3S
O 3.03 1.75 0.20
O 0.84 -2.22 0.48
C 2.47 -0.23 -1.39
H -1.29 1.46 -0.39
C -2.61 0.49 1.11
H 1.57 -0.27 1.42
C -1.50 0.51 0.07
H -3.46 0.37 -0.94
H -2.48 -0.17 1.95
C -2.82 -0.14 -0.24
H 0.62 -3.14 0.33
H 3.09 -0.86 -0.77
N -0.36 -1.57 0.14
H 3.04 0.21 -2.20
S 1.90 1.14 -0.43
H -3.11 1.42 1.32
H -2.83 -1.22 -0.29
O 1.02 1.92 -1.26
C -0.30 -0.31 0.33
H 1.61 -0.78 -1.78
H 0.63 1.25 1.47
C 0.92 0.39 0.86
SMILES: CS(=O)(=O)C/C(=N\O)C1CC1

20
C5H9NO4S
H 1.55 -0.68 -0.75
C -0.25 0.92 -1.90
C 0.88 1.83 -1.78
C -0.51 -0.17 -0.93
O 2.07 -0.95 1.94
H -0.19 -0.05 3.39
S 0.99 -0.15 1.42
H -0.63 -1.52 2.45
H 0.80 2.81 -2.25
H 0.43 -1.88 -0.06
H -1.29 0.08 1.98
C -0.44 -0.45 2.40
O 0.92 0.74 -2.70
O 1.15 1.27 1.30
H -2.84 -1.82 -0.10
N -1.74 -0.55 -0.87
O -1.92 -1.60 0.03
C 0.62 -0.82 -0.20
H -1.14 1.24 -2.44
H 1.54 1.76 -0.93
SMILES: CS(=O)(=O)C/C(=N\O)[C@H]1CO1

25
C9H11NO3S
H 0.27 -3.24 0.28
S 1.59 -1.68 1.46
H 2.03 0.34 0.45
C -0.57 1.36 0.88
O 2.93 -1.71 1.98
H -1.36 2.90 2.13
H 2.02 -3.56 0.10
C -1.68 2.77 -1.24
H -1.28 -1.95 -2.63
H -0.91 1.21 -2.49
H -2.34 4.17 0.25
O -1.21 -1.16 -2.10
C -1.01 1.58 -1.48
C -1.26 2.54 1.12
H -2.10 3.32 -2.06
C -1.81 3.25 0.06
H 1.20 -3.94 1.64
H 2.38 -1.01 -0.64
C 0.32 -0.38 -0.66
C 1.64 -0.59 0.04
C 1.23 -3.27 0.78
N 0.02 -1.33 -1.47
C -0.45 0.86 -0.42
H -0.15 0.80 1.71
O 0.50 -1.30 2.30
SMILES: CS(=O)(=O)C/C(=N/O)c1ccccc1

14
C3H6BrNO2S
Br -1.04 1.57 -1.64
O -0.02 -1.70 -2.07
S 0.70 -0.31 1.47
H -1.10 1.26 1.32
H 1.13 0.47 -2.10
O 1.64 0.82 1.63
H -1.68 -0.42 1.58
H -0.95 0.50 2.93
N 0.15 -1.64 -0.70
H 1.23 1.48 -0.61
H -0.20 -2.63 -2.22
C 0.43 -0.46 -0.31
C -0.94 0.33 1.86
C 0.66 0.74 -1.16
SMILES: C[S@](=O)/C(CBr)=N/O

26
C9H10N2O4S
H -2.42 2.01 1.07
O -3.31 1.25 3.15
C -1.43 -1.22 1.42
H -0.24 -2.31 0.01
C -2.03 0.00 1.69
H 1.38 1.38 0.56
C -1.22 0.91 -0.36
H -0.09 0.31 -2.64
C 0.19 -0.46 -1.93
S 2.36 1.34 -1.63
H 2.72 -3.09 -1.42
H 3.06 0.73 0.56
C -0.72 -1.37 0.24
C -1.94 1.07 0.82
N 2.52 -1.25 -1.49
N -2.79 0.16 2.94
C -0.61 -0.30 -0.66
O 1.29 2.23 -2.13
H 2.77 2.49 0.38
O 1.95 -2.52 -1.50
H -1.11 1.74 -1.05
H 0.01 -1.44 -2.37
C 1.66 -0.33 -1.66
C 2.39 1.49 0.17
O -2.85 -0.80 3.69
H -1.54 -2.03 2.13
SMILES: C[S@](=O)/C(Cc1ccc([N+](=O)[O-])cc1)=N/O